Reaction thermochemistry, calculated (gas phase, 298.15 K, ±4 kJ/mol)

| reaction | type | reaction enthalpy (kJ/mol) |
| --- | --- | --- |
| CC(=O)NCC(=O)Nc1cccc(C(C)C)c1 + C (methane) -> CC(C)c1cccc(NC=O)c1 + CCNC(C)=O | exchange of groups with methane | 46 |
| CC(=O)NCC(=O)Nc1cccc(C(C)C)c1 + ClCl (chlorine) -> CC(=O)NCC(=O)Nc1ccc(Cl)c(C(C)C)c1 + Cl (hydrogen chloride) | chlorination of the aromatic ring | -122 |
| CC(=O)NCC(=O)Nc1cccc(C(C)C)c1 + ClCl (chlorine) -> CC(=O)NCC(=O)Nc1cccc(C(C)C)c1Cl + Cl (hydrogen chloride) | chlorination of the aromatic ring | -116 |
| CC(=O)NCC(=O)Nc1cccc(C(C)C)c1 + O[N+](=O)[O-] (nitric acid) -> CC(=O)NCC(=O)Nc1cc(C(C)C)cc([N+](=O)[O-])c1 + O (water) | nitration of the aromatic ring with nitric acid | -130 |
| CC(=O)NCC(=O)Nc1cccc(C(N)=O)c1 + C (methane) -> CC (ethane) + NC(=O)c1cccc(NC(=O)CNC=O)c1 | exchange of groups with methane | 43 |
| CC(=O)NCC(=O)Nc1cccc(C(N)=O)c1 + O[N+](=O)[O-] (nitric acid) -> CC(=O)NCC(=O)Nc1cccc(C(N)=O)c1[N+](=O)[O-] + O (water) | nitration of the aromatic ring with nitric acid | -88 |
| CC(=O)NCC(=O)Nc1cccc(C(N)=O)c1 + ClCl (chlorine) -> CC(=O)NCC(=O)Nc1cccc(C(N)=O)c1Cl + Cl (hydrogen chloride) | chlorination of the aromatic ring | -103 |
| CC(=O)NCC(=O)Nc1cccc(C(N)=O)c1 + O (water) -> CC(=O)O (acetic acid) + NCC(=O)Nc1cccc(C(N)=O)c1 | hydrolysis of the C(=O)-N bond | 24 |
| CC(=O)NCC(=O)Nc1cccc(C)c1 + O[N+](=O)[O-] (nitric acid) -> CC(=O)NCC(=O)Nc1cccc(C)c1[N+](=O)[O-] + O (water) | nitration of the aromatic ring with nitric acid | -110 |
| CC(=O)NCC(=O)Nc1cccc(C)c1 + O (water) -> CC(=O)NCC(=O)O + Cc1cccc(N)c1 | hydrolysis of the C(=O)-N bond | 20 |
| CC(=O)NCC(=O)Nc1cccc(C)c1 + O (water) -> CC(=O)O (acetic acid) + Cc1cccc(NC(=O)CN)c1 | hydrolysis of the C(=O)-N bond | 24 |
| CC(=O)NCC(=O)Nc1cccc(C)c1 + ClCl (chlorine) -> Cc1cccc(NC(=O)CNC(=O)CCl)c1 + Cl (hydrogen chloride) | chlorination of a saturated carbon | -109 |
| CC(=O)NCC(=O)Nc1cccc(CN)c1 + O (water) -> CC(=O)O (acetic acid) + NCC(=O)Nc1cccc(CN)c1 | hydrolysis of the C(=O)-N bond | 24 |
| CC(=O)NCC(=O)Nc1cccc(CN)c1 + O[N+](=O)[O-] (nitric acid) -> CC(=O)NCC(=O)Nc1cc(CN)ccc1[N+](=O)[O-] + O (water) | nitration of the aromatic ring with nitric acid | -123 |
| CC(=O)NCC(=O)Nc1cccc(CN)c1 + ClCl (chlorine) -> CC(=O)NCC(=O)Nc1cc(CN)ccc1Cl + Cl (hydrogen chloride) | chlorination of the aromatic ring | -121 |
| CC(=O)NCC(=O)Nc1cccc(CN)c1 + O (water) -> CC(=O)NCC(=O)O + NCc1cccc(N)c1 | hydrolysis of the C(=O)-N bond | 20 |
| CC(=O)NCC(=O)Nc1cccc(N)c1 + C (methane) -> CCNC(C)=O + Nc1cccc(NC=O)c1 | exchange of groups with methane | 45 |
| CC(=O)NCC(=O)Nc1cccc(N)c1 + ClCl (chlorine) -> CC(=O)NCC(=O)Nc1cccc(N)c1Cl + Cl (hydrogen chloride) | chlorination of the aromatic ring | -122 |
| CC(=O)NCC(=O)Nc1cccc(N)c1 + C (methane) -> CC(=O)Nc1cccc(N)c1 + CNC(C)=O (N-methylacetamide) | exchange of groups with methane | 29 |
| CC(=O)NCC(=O)Nc1cccc(N)c1 + ClCl (chlorine) -> Nc1cccc(NC(=O)CNC(=O)CCl)c1 + Cl (hydrogen chloride) | chlorination of a saturated carbon | -110 |
| CC(=O)NCC(=O)Nc1cccc(NC(C)=O)c1 + O[N+](=O)[O-] (nitric acid) -> CC(=O)NCC(=O)Nc1cccc(NC(C)=O)c1[N+](=O)[O-] + O (water) | nitration of the aromatic ring with nitric acid | -106 |
| CC(=O)NCC(=O)Nc1cccc(NC(C)=O)c1 + C (methane) -> CC(=O)Nc1cccc(NC(C)=O)c1 + CNC(C)=O (N-methylacetamide) | exchange of groups with methane | 29 |
| CC(=O)NCC(=O)Nc1cccc(NC(C)=O)c1 + ClCl (chlorine) -> CC(=O)Nc1cccc(NC(=O)C(Cl)NC(C)=O)c1 + Cl (hydrogen chloride) | chlorination of a saturated carbon | -114 |
| CC(=O)NCC(=O)Nc1cccc(NC(C)=O)c1 + O (water) -> CC(=O)NCC(=O)O + CC(=O)Nc1cccc(N)c1 | hydrolysis of the C(=O)-N bond | 20 |